Calculated enthalpies of homolysis (gas phase, 298.15 K, some bonds left out, ±2 kJ/mol)

NN1CCC(C2CC2)C1:

{"bond": "N-N", "radicals_formed": "amino radical, [NH2] + C1CC(C2CC2)C[N]1", "enthalpy_of_homolysis_kj_per_mol": 253}
{"bond": "N-H", "radicals_formed": "[NH]N1CCC(C2CC2)C1 + hydrogen atom, [H]", "enthalpy_of_homolysis_kj_per_mol": 335}
{"bond": "C-H", "radicals_formed": "NN1[CH]C(C2CC2)CC1 + hydrogen atom, [H]", "enthalpy_of_homolysis_kj_per_mol": 381}
{"bond": "C-H", "radicals_formed": "NN1[CH]CC(C2CC2)C1 + hydrogen atom, [H]", "enthalpy_of_homolysis_kj_per_mol": 382}
{"bond": "C-H", "radicals_formed": "NN1CC[C](C2CC2)C1 + hydrogen atom, [H]", "enthalpy_of_homolysis_kj_per_mol": 394}
{"bond": "C-C", "radicals_formed": "NN1C[CH]CC1 + [CH]1CC1", "enthalpy_of_homolysis_kj_per_mol": 403}
{"bond": "C-H", "radicals_formed": "NN1C[CH]C(C2CC2)C1 + hydrogen atom, [H]", "enthalpy_of_homolysis_kj_per_mol": 409}
{"bond": "C-H", "radicals_formed": "NN1CCC([C]2CC2)C1 + hydrogen atom, [H]", "enthalpy_of_homolysis_kj_per_mol": 445}
{"bond": "C-H", "radicals_formed": "NN1CCC(C2[CH]C2)C1 + hydrogen atom, [H]", "enthalpy_of_homolysis_kj_per_mol": 455}

CC#CCC(C)N=O:

{"bond": "C-N", "radicals_formed": "CC#CC[CH]C + [N]=O", "enthalpy_of_homolysis_kj_per_mol": 170}
{"bond": "C-C", "radicals_formed": "[CH2]C#CC + C[CH]N=O", "enthalpy_of_homolysis_kj_per_mol": 199}
{"bond": "C-C", "radicals_formed": "CC#CC[CH]N=O + methyl radical, [CH3]", "enthalpy_of_homolysis_kj_per_mol": 254}
{"bond": "C-H", "radicals_formed": "CC#CC[C](C)N=O + hydrogen atom, [H]", "enthalpy_of_homolysis_kj_per_mol": 287}
{"bond": "C-H", "radicals_formed": "CC#C[CH]C(C)N=O + hydrogen atom, [H]", "enthalpy_of_homolysis_kj_per_mol": 367}
{"bond": "C-H", "radicals_formed": "[CH2]C#CCC(C)N=O + hydrogen atom, [H]", "enthalpy_of_homolysis_kj_per_mol": 380}
{"bond": "C-H", "radicals_formed": "[CH2]C(CC#CC)N=O + hydrogen atom, [H]", "enthalpy_of_homolysis_kj_per_mol": 419}
{"bond": "C-C", "radicals_formed": "methyl radical, [CH3] + [C]#CCC(C)N=O", "enthalpy_of_homolysis_kj_per_mol": 526}

C=CC1CCC(c2ccccc2)CC1:

{"bond": "C-H", "radicals_formed": "C=C[C]1CCC(c2ccccc2)CC1 + hydrogen atom, [H]", "enthalpy_of_homolysis_kj_per_mol": 350}
{"bond": "C-H", "radicals_formed": "C=CC1CC[C](c2ccccc2)CC1 + hydrogen atom, [H]", "enthalpy_of_homolysis_kj_per_mol": 387}
{"bond": "C-H", "radicals_formed": "C=CC1C[CH]C(c2ccccc2)CC1 + hydrogen atom, [H]", "enthalpy_of_homolysis_kj_per_mol": 414}
{"bond": "C-H", "radicals_formed": "C=CC1[CH]CC(c2ccccc2)CC1 + hydrogen atom, [H]", "enthalpy_of_homolysis_kj_per_mol": 416}
{"bond": "C-C", "radicals_formed": "vinyl radical, [CH]=C + [CH]1CCC(c2ccccc2)CC1", "enthalpy_of_homolysis_kj_per_mol": 418}
{"bond": "C-C", "radicals_formed": "C=CC1CC[CH]CC1 + phenyl radical, [c]1ccccc1", "enthalpy_of_homolysis_kj_per_mol": 427}
{"bond": "C-H", "radicals_formed": "C=[C]C1CCC(c2ccccc2)CC1 + hydrogen atom, [H]", "enthalpy_of_homolysis_kj_per_mol": 451}
{"bond": "C-H", "radicals_formed": "[CH]=CC1CCC(c2ccccc2)CC1 + hydrogen atom, [H]", "enthalpy_of_homolysis_kj_per_mol": 464}
{"bond": "C-H", "radicals_formed": "C=CC1CCC(c2[c]cccc2)CC1 + hydrogen atom, [H]", "enthalpy_of_homolysis_kj_per_mol": 468}
{"bond": "C-H", "radicals_formed": "C=CC1CCC(c2c[c]ccc2)CC1 + hydrogen atom, [H]", "enthalpy_of_homolysis_kj_per_mol": 470}
{"bond": "C-H", "radicals_formed": "C=CC1CCC(c2cc[c]cc2)CC1 + hydrogen atom, [H]", "enthalpy_of_homolysis_kj_per_mol": 472}